Computed reaction enthalpies from bond strengths (isolated molecules, 298.15 K, bond dissociation enthalpies in kJ/mol, ±2 kJ/mol)

C=CCC(=O)c1cccc(C(=O)OC)c1 + hydrogen, [H][H] -> COC(=O)c1cccc(C=O)c1 + propene, C=CC
Broken: C-C in C=CCC(=O)c1cccc(C(=O)OC)c1 290, H-H in hydrogen, [H][H] 435
Formed: C-H in COC(=O)c1cccc(C=O)c1 382, C-H in propene, C=CC 366
ΔH = 725 - 748 = -23 kJ/mol

CC(=O)c1c(C)cccc1[N+](=O)[O-] + ammonia, N -> CC(=O)c1c(C)cccc1N + O=[NH+][O-]
Broken: C-N in CC(=O)c1c(C)cccc1[N+](=O)[O-] 284, N-H in ammonia, N 449
Formed: C-N in CC(=O)c1c(C)cccc1N 427, N-H in O=[NH+][O-] 294
ΔH = 733 - 721 = 12 kJ/mol

C#CC(O)C(c1nnon1)c1nnon1 + ammonia, N -> C#CC(N)O + C(c1nnon1)c1nnon1
Broken: C-C in C#CC(O)C(c1nnon1)c1nnon1 253, N-H in ammonia, N 449
Formed: C-N in C#CC(N)O 315, C-H in C(c1nnon1)c1nnon1 366
ΔH = 702 - 681 = 21 kJ/mol

Oc1cc(CCl)ccn1 + methane, C -> methanol, CO + ClCc1ccncc1
Broken: O-C in Oc1cc(CCl)ccn1 482, C-H in methane, C 438
Formed: O-C in methanol, CO 384, C-H in ClCc1ccncc1 450
ΔH = 920 - 834 = 86 kJ/mol